Geometry and vibrations of C[C@H](Br)c1cc(S(N)(=O)=O)ncn1, C6H8BrN3O2S, computed (isolated molecules, Å, at the energy minimum)

Vibrational wavenumbers, cm⁻¹: 18, 34, 74, 102, 132, 171, 228, 258, 264, 264, 289, 308, 378, 388, 421, 473, 486, 527, 579, 613, 627, 688, 766, 800, 864, 918, 924, 988, 992, 1006, 1070, 1079, 1101, 1129, 1195, 1208, 1223, 1267, 1318, 1360, 1375, 1418, 1424, 1485, 1498, 1500, 1580, 1592, 1622, 3043, 3121, 3140, 3152, 3202, 3225, 3555, 3679
Zero-point energy: 4.100 eV
Entropy at 298.15 K (vibrations below 60 cm^-1 counted as 60): 482.0 J/(mol K)
Rotational constants (GHz): 0.997, 0.275, 0.248

21
C6H8BrN3O2S
S -0.16 2.17 -1.68
N -1.93 0.61 -0.47
C -0.11 -1.05 0.72
H -0.36 1.86 -3.86
H 1.14 -0.70 3.15
C -2.25 -0.40 0.33
C 0.83 -1.96 1.44
H 0.24 -2.73 1.94
C -0.62 0.78 -0.67
H 2.39 -1.93 2.92
H 1.40 0.13 -0.33
Br 1.91 -2.93 0.13
C 1.74 -1.23 2.41
O -0.70 3.33 -1.05
H -1.79 2.45 -3.18
O 1.23 2.03 -1.96
H 2.36 -0.50 1.88
C 0.35 -0.02 -0.11
N -0.97 1.89 -3.06
N -1.41 -1.24 0.94
H -3.30 -0.56 0.51